## Enthalpies of isomers, calculated (gas phase, 298.15 K)

### C7H14O2 (±0.19 kcal/mol)

isomer                 enthalpy above the lowest of these (kcal/mol)
C[C@@H]1OCC[C@H]1CCO   0.0
C[C@@H]1OCC[C@@H]1CCO  0.3

### C8H8O2 (±0.2 kcal/mol)

isomer                enthalpy above the lowest of these (kcal/mol)
C=C/C=C(\C#CC)C(=O)O  0.0
C=C/C=C(/C#CC)C(=O)O  2.8

### C9H13N5O3S (±0.3 kcal/mol)

isomer                                   enthalpy above the lowest of these (kcal/mol)
CS[C@@]1(C(=O)O)CCNC[C@@H]1/N=N/c1nnco1  0.0
CS[C@@]1(C(=O)O)CCNC[C@H]1/N=N/c1nnco1   0.7

### C14H19N3S (±0.3 kcal/mol)

isomer                                           enthalpy above the lowest of these (kcal/mol)
N#C[C@@H]1CC[C@@H](Nc2cccs2)[C@@H]2CCCN[C@H]21   0.0
N#C[C@@H]1CC[C@@H](Nc2cccs2)[C@@H]2CCCN[C@@H]21  1.1
N#C[C@@H]1CC[C@@H](Nc2cccs2)[C@H]2CCCN[C@H]21    3.0
N#C[C@@H]1CC[C@@H](Nc2cccs2)[C@H]2CCCN[C@@H]21   4.0

### C9H17NO3S (±0.2 kcal/mol)

isomer                              enthalpy above the lowest of these (kcal/mol)
CO[C@@]12CCC[C@]1(S(C)(=O)=O)CCN2   0.0
CO[C@@]12CCC[C@@]1(S(C)(=O)=O)CCN2  13.1

### C7H11NO3 (±0.2 kcal/mol)

isomer                  enthalpy above the lowest of these (kcal/mol)
CC(=O)CC/C(O)=C/C(N)=O  0.0
CC(=O)CC/C(O)=C\C(N)=O  6.0

### C11H17NO (±0.6 kcal/mol)

isomer                   enthalpy above the lowest of these (kcal/mol)
CC(C)c1cccc(O)c1N(C)C    0.0
CC(C)(C)c1c(N)cccc1CO    3.0
CC(C)(C)c1cc(C2CCC2)no1  34.4

### C2H5NO3S (±0.3 kcal/mol)

isomer            enthalpy above the lowest of these (kcal/mol)
O=C(O)N(S)CO      0.0
NS(=O)(=O)CC=O    15.6
O=[N+]([O-])COCS  78.4
O=[N+]([O-])OCCS  95.5